Calculated conformers (gas phase, atoms numbered as in the SMILES, hydrogens last, from a machine-learned potential, ±0.4 kJ/mol)

C(#CN1CC[C@@H]2CCCCC[C@H]21)c1ccc2c(c1)CC2:

conformer  shape                    ΔE (kJ/mol)
1          differs in other angles  0.00
2          differs in other angles  1.42
3          differs in other angles  3.98
4          differs in other angles  14.01
5          differs in other angles  15.33

CS(=O)(=O)CNC(=O)OCF:

conformer  shape                                                                                      ΔE (kJ/mol)
1          C1-S2-C5-N6 67°; S2-C5-N6-C7 -96°; C5-N6-C7-O8 -8°; N6-C7-O9-C10 -173°; C7-O9-C10-F11 82°  0.00
2          C1-S2-C5-N6 69°; S2-C5-N6-C7 -97°; C5-N6-C7-O8 -5°; N6-C7-O9-C10 173°; C7-O9-C10-F11 -85°  1.87